Calculated enthalpies of homolysis (isolated molecules, 298.15 K, some bonds left out, from a machine-learned potential, ±0.6 kcal/mol):

**O=C(CCl)CCc1ccccc1**

| bond | radicals formed | enthalpy of homolysis (kcal/mol) |
| --- | --- | --- |
| C-C | O=[C]CCc1ccccc1 + [CH2]Cl | 79.9 |
| C-Cl | [CH2]C(=O)CCc1ccccc1 + [Cl] | 76.2 |
| C-C | O=[C]CCl + [CH2]Cc1ccccc1 | 85.0 |
| C-C | [CH2]C(=O)CCl + [CH2]c1ccccc1 | 71.8 |
| C-C | [CH2]CC(=O)CCl + [c]1ccccc1 | 103.0 |
| C-H | O=C([CH]Cl)CCc1ccccc1 + [H] | 90.0 |
| C-H | O=C([CH]Cc1ccccc1)CCl + [H] | 91.2 |
| C-H | O=C(CCl)C[CH]c1ccccc1 + [H] | 87.7 |
| C-H | O=C(CCl)CCc1[c]cccc1 + [H] | 112.6 |
| C-H | O=C(CCl)CCc1c[c]ccc1 + [H] | 112.7 |
| C-H | O=C(CCl)CCc1cc[c]cc1 + [H] | 113.0 |

**CCc1cc(P(C)C)ccc1C(=O)Nc1ccc(F)nn1**

| bond | radicals formed | enthalpy of homolysis (kcal/mol) |
| --- | --- | --- |
| C-C | [CH3] + [CH2]c1cc(P(C)C)ccc1C(=O)Nc1ccc(F)nn1 | 78.2 |
| C-C | [CH2]C + CP(C)c1c[c]c(C(=O)Nc2ccc(F)nn2)cc1 | 98.9 |
| C-P | CCc1c[c]ccc1C(=O)Nc1ccc(F)nn1 + C[P]C | 85.3 |
| C-P | CCc1cc([P]C)ccc1C(=O)Nc1ccc(F)nn1 + [CH3] | 70.0 |
| C-C | CCc1[c]ccc(P(C)C)c1 + O=[C]Nc1ccc(F)nn1 | 101.6 |
| C-N | CCc1cc(P(C)C)ccc1[C]=O + [NH]c1ccc(F)nn1 | 87.1 |
| C-N | CCc1cc(P(C)C)ccc1C([NH])=O + Fc1cc[c]nn1 | 111.7 |
| C-F | CCc1cc(P(C)C)ccc1C(=O)Nc1cc[c]nn1 + [F] | 125.7 |
| C-H | [CH2]Cc1cc(P(C)C)ccc1C(=O)Nc1ccc(F)nn1 + [H] | 101.7 |
| C-H | C[CH]c1cc(P(C)C)ccc1C(=O)Nc1ccc(F)nn1 + [H] | 88.3 |
| C-H | CCc1[c]c(P(C)C)ccc1C(=O)Nc1ccc(F)nn1 + [H] | 111.3 |
| C-H | [CH2]P(C)c1ccc(C(=O)Nc2ccc(F)nn2)c(CC)c1 + [H] | 98.0 |
| C-H | CCc1cc(P(C)C)[c]cc1C(=O)Nc1ccc(F)nn1 + [H] | 112.0 |
| C-H | CCc1cc(P(C)C)c[c]c1C(=O)Nc1ccc(F)nn1 + [H] | 110.8 |
| N-H | CCc1cc(P(C)C)ccc1C(=O)[N]c1ccc(F)nn1 + [H] | 105.3 |
| C-H | CCc1cc(P(C)C)ccc1C(=O)Nc1[c]cc(F)nn1 + [H] | 113.2 |
| C-H | CCc1cc(P(C)C)ccc1C(=O)Nc1c[c]c(F)nn1 + [H] | 113.6 |

**CCOC(=O)NCSC**

| bond | radicals formed | enthalpy of homolysis (kcal/mol) |
| --- | --- | --- |
| C-C | [CH3] + [CH2]OC(=O)NCSC | 90.3 |
| C-O | [CH2]C + CSCNC([O])=O | 90.1 |
| C-O | CC[O] + CSCN[C]=O | 99.8 |
| C-N | CCO[C]=O + CSC[NH] | 101.7 |
| C-N | CCOC([NH])=O + [CH2]SC | 89.4 |
| C-S | [CH2]NC(=O)OCC + C[S] | 67.9 |
| C-S | CCOC(=O)NC[S] + [CH3] | 75.1 |
| C-H | [CH2]COC(=O)NCSC + [H] | 103.0 |
| C-H | C[CH]OC(=O)NCSC + [H] | 97.9 |
| N-H | CCOC(=O)[N]CSC + [H] | 108.1 |
| C-H | CCOC(=O)N[CH]SC + [H] | 92.2 |
| C-H | [CH2]SCNC(=O)OCC + [H] | 94.5 |

**COc1cc(NC(C)=O)nc(C(F)F)c1C**

| bond | radicals formed | enthalpy of homolysis (kcal/mol) |
| --- | --- | --- |
| C-O | [CH3] + CC(=O)Nc1cc([O])c(C)c(C(F)F)n1 | 73.0 |
| C-O | C[O] + CC(=O)Nc1c[c]c(C)c(C(F)F)n1 | 104.9 |
| C-N | COc1c[c]nc(C(F)F)c1C + CC([NH])=O | 112.1 |
| C-N | COc1cc([NH])nc(C(F)F)c1C + C[C]=O | 87.8 |
| C-C | COc1cc(N[C]=O)nc(C(F)F)c1C + [CH3] | 88.9 |
| C-C | COc1cc(NC(C)=O)n[c]c1C + F[CH]F | 101.6 |
| C-F | COc1cc(NC(C)=O)nc([CH]F)c1C + [F] | 110.2 |
| C-C | COc1[c]c(C(F)F)nc(NC(C)=O)c1 + [CH3] | 106.6 |
| C-H | [CH2]Oc1cc(NC(C)=O)nc(C(F)F)c1C + [H] | 99.1 |
| C-H | COc1[c]c(NC(C)=O)nc(C(F)F)c1C + [H] | 113.6 |
| N-H | COc1cc([N]C(C)=O)nc(C(F)F)c1C + [H] | 102.6 |
| C-H | [CH2]C(=O)Nc1cc(OC)c(C)c(C(F)F)n1 + [H] | 97.9 |
| C-H | COc1cc(NC(C)=O)nc([C](F)F)c1C + [H] | 97.6 |
| C-H | [CH2]c1c(OC)cc(NC(C)=O)nc1C(F)F + [H] | 89.8 |

**CC(=O)c1ncc(C(F)(F)F)cn1**

| bond | radicals formed | enthalpy of homolysis (kcal/mol) |
| --- | --- | --- |
| C-C | [CH3] + O=[C]c1ncc(C(F)(F)F)cn1 | 86.4 |
| C-C | C[C]=O + FC(F)(F)c1cn[c]nc1 | 90.9 |
| C-C | CC(=O)c1nc[c]cn1 + F[C](F)F | 109.1 |
| C-F | CC(=O)c1ncc([C](F)F)cn1 + [F] | 116.9 |
| C-H | [CH2]C(=O)c1ncc(C(F)(F)F)cn1 + [H] | 95.4 |
| C-H | CC(=O)c1n[c]c(C(F)(F)F)cn1 + [H] | 107.2 |

**CC(C)(C)C(CCO)C(=O)NCF**

| bond | radicals formed | enthalpy of homolysis (kcal/mol) |
| --- | --- | --- |
| C-C | [CH3] + C[C](C)C(CCO)C(=O)NCF | 86.8 |
| C-C | C[C](C)C + O=C([CH]CCO)NCF | 80.4 |
| C-C | CC(C)(C)[CH]C(=O)NCF + [CH2]CO | 84.7 |
| C-C | [CH2]C(C(=O)NCF)C(C)(C)C + [CH2]O | 87.9 |
| C-O | [CH2]CC(C(=O)NCF)C(C)(C)C + [OH] | 95.9 |
| C-C | CC(C)(C)[CH]CCO + O=[C]NCF | 88.4 |
| C-N | CC(C)(C)C([C]=O)CCO + [NH]CF | 96.8 |
| C-N | CC(C)(C)C(CCO)C([NH])=O + [CH2]F | 103.2 |
| C-F | [CH2]NC(=O)C(CCO)C(C)(C)C + [F] | 109.7 |
| C-H | [CH2]C(C)(C)C(CCO)C(=O)NCF + [H] | 102.7 |
| C-H | CC(C)(C)[C](CCO)C(=O)NCF + [H] | 96.4 |
| C-H | CC(C)(C)C([CH]CO)C(=O)NCF + [H] | 99.2 |
| C-H | CC(C)(C)C(C[CH]O)C(=O)NCF + [H] | 93.8 |
| O-H | CC(C)(C)C(CC[O])C(=O)NCF + [H] | 105.6 |
| N-H | CC(C)(C)C(CCO)C(=O)[N]CF + [H] | 112.0 |
| C-H | CC(C)(C)C(CCO)C(=O)N[CH]F + [H] | 99.4 |

**CCNC(=O)c1cccc(-c2ccccc2)c1**

| bond | radicals formed | enthalpy of homolysis (kcal/mol) |
| --- | --- | --- |
| C-C | [CH3] + [CH2]NC(=O)c1cccc(-c2ccccc2)c1 | 83.3 |
| C-N | [CH2]C + [NH]C(=O)c1cccc(-c2ccccc2)c1 | 94.3 |
| C-N | CC[NH] + O=[C]c1cccc(-c2ccccc2)c1 | 96.3 |
| C-C | CCN[C]=O + [c]1cccc(-c2ccccc2)c1 | 101.1 |
| C-C | CCNC(=O)c1c[c]ccc1 + [c]1ccccc1 | 118.2 |
| C-H | [CH2]CNC(=O)c1cccc(-c2ccccc2)c1 + [H] | 102.2 |
| C-H | C[CH]NC(=O)c1cccc(-c2ccccc2)c1 + [H] | 92.4 |
| N-H | CC[N]C(=O)c1cccc(-c2ccccc2)c1 + [H] | 106.3 |
| C-H | CCNC(=O)c1[c]ccc(-c2ccccc2)c1 + [H] | 111.0 |
| C-H | CCNC(=O)c1c[c]cc(-c2ccccc2)c1 + [H] | 112.7 |
| C-H | CCNC(=O)c1cc[c]c(-c2ccccc2)c1 + [H] | 112.7 |
| C-H | CCNC(=O)c1cccc(-c2[c]cccc2)c1 + [H] | 112.3 |
| C-H | CCNC(=O)c1cccc(-c2c[c]ccc2)c1 + [H] | 112.6 |
| C-H | CCNC(=O)c1cccc(-c2cc[c]cc2)c1 + [H] | 112.9 |
| C-H | CCNC(=O)c1[c]c(-c2ccccc2)ccc1 + [H] | 110.6 |

**CCCOC(=O)CN=[N+]=[N-]**

| bond | radicals formed | enthalpy of homolysis (kcal/mol) |
| --- | --- | --- |
| C-C | [CH3] + [CH2]COC(=O)CN=[N+]=[N-] | 90.7 |
| C-C | [CH2]C + [CH2]OC(=O)CN=[N+]=[N-] | 89.8 |
| C-O | CCC[O] + [N-]=[N+]=NC[C]=O | 99.9 |
| C-C | CCCO[C]=O + [CH2]N=[N+]=[N-] | 82.4 |
| C-N | [CH2]C(=O)OCCC + [N]=[N+]=[N-] | 66.2 |
| C-H | [CH2]CCOC(=O)CN=[N+]=[N-] + [H] | 101.8 |
| C-H | C[CH]COC(=O)CN=[N+]=[N-] + [H] | 99.2 |
| C-H | CC[CH]OC(=O)CN=[N+]=[N-] + [H] | 98.5 |
| C-H | CCCOC(=O)[CH]N=[N+]=[N-] + [H] | 83.0 |